Computed tautomeric equilibria (isolated molecules, 298.15 K, ±0.7 kcal/mol)

tautomer A,tautomer B,ΔH (A to B) (kcal/mol),ΔG (A to B) (kcal/mol),B at equilibrium (%)
OC(O)=CC=CC(O)=Cc1ccccc1,O=C(O)CC=CC(=O)Cc1ccccc1,-24.3,-24.5,>99
O=C(C=CC=C(O)O)Cc1ccccc1,O=C(O)CC=CC(=O)Cc1ccccc1,-18.0,-18.3,>99
O=C(O)C=CCC(O)=Cc1ccccc1,O=C(O)CC=CC(=O)Cc1ccccc1,-7.2,-7.5,>99
O=C(O)C=CC=C(O)Cc1ccccc1,O=C(O)CC=CC(=O)Cc1ccccc1,-3.9,-4.2,>99
O=S(=O)(CCc1ccccc1)NC=C(O)O,O=C(O)CNS(=O)(=O)CCc1ccccc1,-19.3,-19.8,>99
NC(O)=C1CC(c2ccccc2)CC=C1O,NC(=O)C1CC(c2ccccc2)CCC1=O,-25.8,-25.9,>99
N=C(O)C1=C(O)CCC(c2ccccc2)C1,NC(=O)C1CC(c2ccccc2)CCC1=O,-12.2,-13.1,>99
NC(=O)C1CC(c2ccccc2)CC=C1O,NC(=O)C1CC(c2ccccc2)CCC1=O,-9.0,-9.4,>99
N=C(O)C1CC(c2ccccc2)CC=C1O,NC(=O)C1CC(c2ccccc2)CCC1=O,-22.0,-22.3,>99